Reaction enthalpies from bond strengths, calculated (gas phase, 298.15 K, bond dissociation enthalpies in kJ/mol, ±2 kJ/mol):

Nc1nccc(Br)n1 + BrBr → NBr + Brc1ccnc(Br)n1
Broken: N-C in Nc1nccc(Br)n1 471, Br-Br in BrBr 192
Formed: N-Br in NBr 218, C-Br in Brc1ccnc(Br)n1 325
ΔH = 663 - 543 = 120 kJ/mol

O=Cc1ccnc(F)n1 + CCl → C + O=Cc1nc(F)ncc1Cl
Broken: H-C in O=Cc1ccnc(F)n1 494, C-Cl in CCl 350
Formed: H-C in C 438, C-Cl in O=Cc1nc(F)ncc1Cl 400
ΔH = 844 - 838 = 6 kJ/mol

O=Cc1ccnc(S)n1 + O → O=Cc1ccnc(O)n1 + S
Broken: C-S in O=Cc1ccnc(S)n1 366, O-H in O 496
Formed: C-O in O=Cc1ccnc(O)n1 496, S-H in S 380
ΔH = 862 - 876 = -14 kJ/mol

O=Cc1nccc(O)n1 + [H][H] → O=Cc1ncccn1 + O
Broken: C-O in O=Cc1nccc(O)n1 489, H-H in [H][H] 435
Formed: C-H in O=Cc1ncccn1 447, O-H in O 496
ΔH = 924 - 943 = -19 kJ/mol